## Reaction enthalpies from bond strengths, computed (isolated molecules, 298.15 K, bond dissociation enthalpies in kJ/mol, ±2 kJ/mol)

COC(=O)NCF + hydrogen ([H][H]) → O=CNCF + methanol (CO)
Broken: C-O in COC(=O)NCF 422.8, H-H in hydrogen ([H][H]) 435.4
Formed: C-H in O=CNCF 395.3, O-H in methanol (CO) 438.1
ΔH = 858.2 - 833.4 = 24.8 kJ/mol

COC(=O)NCO + chloromethane (CCl) → methanol (CO) + COC(=O)NCCl
Broken: O-C in COC(=O)NCO 391.2, C-Cl in chloromethane (CCl) 349.7
Formed: O-C in methanol (CO) 384.1, C-Cl in COC(=O)NCCl 331.1
ΔH = 740.9 - 715.2 = 25.7 kJ/mol

COC(=O)NCOC(C)=O + hydrogen ([H][H]) → COC(N)=O + methyl acetate (COC(C)=O)
Broken: N-C in COC(=O)NCOC(C)=O 417.8, H-H in hydrogen ([H][H]) 435.4
Formed: N-H in COC(N)=O 472.0, C-H in methyl acetate (COC(C)=O) 415.7
ΔH = 853.2 - 887.7 = -34.5 kJ/mol

COCNC(=O)OC + hydrogen peroxide (OO) → COCNC(=O)O + methyl hydroperoxide (COO)
Broken: C-O in COCNC(=O)OC 417.7, O-O in hydrogen peroxide (OO) 209.5
Formed: C-O in COCNC(=O)O 458.1, O-O in methyl hydroperoxide (COO) 184.3
ΔH = 627.2 - 642.4 = -15.2 kJ/mol